## Computed bonds broken and formed (gas phase, 298.15 K, bond dissociation enthalpies in kcal/mol, ±0.5 kcal/mol)

COc1ccc(C(C)=O)nn1 + [H][H] -> COc1cccnn1 + CC=O
Broken: C-C in COc1ccc(C(C)=O)nn1 96.5, H-H in [H][H] 104.1
Formed: C-H in COc1cccnn1 109.4, C-H in CC=O 89.1
ΔH = 200.6 - 198.5 = 2.1 kcal/mol